Calculated positions (Å), relaxed molecules. Atoms in the order of the SMILES, hydrogens last

C#CCC(=O)/N=C\CCl:

atom	x (Å)	y (Å)	z (Å)
C1	0.860	2.235	0.102
C2	0.448	1.550	-0.799
C3	-0.051	0.655	-1.840
C4	-0.298	-0.735	-1.271
O5	0.271	-1.722	-1.666
N6	-1.322	-0.777	-0.316
C7	-1.076	-0.909	0.920
C8	0.286	-1.023	1.539
Cl9	0.349	-0.026	3.014
H10	1.222	2.848	0.889
H11	-0.989	1.040	-2.240
H12	0.668	0.557	-2.650
H13	-1.917	-0.959	1.606
H14	1.069	-0.682	0.871
H15	0.479	-2.050	1.838

NC(=O)[C@@H]1CCC[C@H]1P(=O)(O)O:

atom	x (Å)	y (Å)	z (Å)
N1	-0.647	-2.731	1.257
C2	-0.704	-1.384	1.239
O3	-1.152	-0.765	2.200
C4	-0.220	-0.716	-0.028
C5	1.025	-1.372	-0.683
C6	1.892	-0.202	-1.191
C7	0.989	1.029	-1.117
C8	0.140	0.771	0.130
P9	-1.314	1.840	0.211
O10	-2.266	1.550	-0.864
O11	-0.747	3.327	0.153
O12	-1.808	1.762	1.692
H13	-1.037	-3.214	2.046
H14	-0.310	-3.255	0.473
H15	-1.059	-0.770	-0.729
H16	1.577	-1.971	0.040
H17	0.729	-2.031	-1.498
H18	2.280	-0.378	-2.192
H19	2.747	-0.064	-0.529
H20	0.334	1.074	-1.989
H21	1.542	1.964	-1.057
H22	0.743	0.918	1.031
H23	-1.076	3.763	-0.638
H24	-1.661	0.855	2.045

N#C/C=C/C(=O)CC#N:

atom	x (Å)	y (Å)	z (Å)
N1	2.157	-3.393	-0.900
C2	1.661	-2.544	-0.289
C3	1.058	-1.504	0.481
C4	0.408	-0.480	-0.088
C5	-0.187	0.570	0.779
O6	-0.107	0.540	1.985
C7	-0.875	1.746	0.091
C8	-1.674	1.345	-1.062
N9	-2.289	0.989	-1.974
H10	1.136	-1.562	1.558
H11	0.305	-0.403	-1.161
H12	-0.100	2.438	-0.246
H13	-1.491	2.258	0.825

COC[C@@H](CO)CC(=O)OC:

atom	x (Å)	y (Å)	z (Å)
C1	-0.593	-2.939	-1.918
O2	0.369	-2.196	-1.201
C3	-0.224	-1.445	-0.153
C4	0.847	-0.592	0.505
C5	1.512	0.353	-0.493
O6	2.379	-0.312	-1.387
C7	0.264	0.179	1.700
C8	-0.720	1.236	1.272
O9	-1.859	1.024	0.938
O10	-0.169	2.459	1.275
C11	-1.041	3.504	0.824
H12	-1.114	-3.639	-1.258
H13	-1.329	-2.279	-2.384
H14	-0.067	-3.497	-2.688
H15	-1.023	-0.814	-0.556
H16	-0.675	-2.127	0.578
H17	1.622	-1.257	0.893
H18	0.736	0.907	-1.038
H19	2.119	1.086	0.039
H20	1.896	-1.082	-1.707
H21	1.072	0.648	2.257
H22	-0.265	-0.509	2.357
H23	-0.452	4.413	0.866
H24	-1.909	3.576	1.474
H25	-1.372	3.305	-0.192

CSC[C@@H](CN)c1ccc(N)cc1:

atom	x (Å)	y (Å)	z (Å)
C1	1.155	-1.272	-3.774
S2	0.042	0.143	-3.752
C3	-0.579	0.009	-2.060
C4	0.446	0.283	-0.955
C5	0.963	1.716	-1.005
N6	2.029	1.893	-0.024
C7	-0.154	-0.045	0.394
C8	-1.253	0.656	0.892
C9	-1.808	0.351	2.126
C10	-1.273	-0.674	2.911
N11	-1.868	-1.024	4.126
C12	-0.176	-1.381	2.422
C13	0.371	-1.066	1.184
H14	2.019	-1.116	-3.133
H15	0.626	-2.174	-3.472
H16	1.497	-1.390	-4.800
H17	-1.399	0.727	-2.000
H18	-1.009	-0.985	-1.928
H19	1.306	-0.376	-1.098
H20	1.371	1.909	-1.996
H21	0.115	2.400	-0.864
H22	2.410	2.827	-0.083
H23	1.661	1.782	0.912
H24	-1.692	1.457	0.310
H25	-2.666	0.904	2.486
H26	-2.364	-0.271	4.573
H27	-1.245	-1.480	4.772
H28	0.250	-2.183	3.013
H29	1.229	-1.621	0.828

C#CCCSSCC=O:

atom	x (Å)	y (Å)	z (Å)
C1	1.830	0.788	-3.369
C2	0.931	0.815	-2.565
C3	-0.141	0.858	-1.575
C4	0.360	1.154	-0.167
S5	1.480	-0.108	0.508
S6	0.361	-1.802	0.530
C7	-0.442	-1.749	2.164
C8	-1.524	-0.711	2.145
O9	-1.500	0.299	2.807
H10	2.618	0.757	-4.077
H11	-0.676	-0.094	-1.574
H12	-0.862	1.627	-1.856
H13	-0.473	1.295	0.518
H14	0.966	2.061	-0.157
H15	-0.875	-2.743	2.293
H16	0.291	-1.542	2.938
H17	-2.345	-0.907	1.434